# Calculated enthalpies of isomers (isolated molecules, 298.15 K, ±1.4 kJ/mol)

## C4H9FN2O2

isomer	relative enthalpy (kJ/mol)
O=C(NCF)NCCO	0
NC[C@H](NCF)C(=O)O	15
CN(C)[C@H](F)C[N+](=O)[O-]	335

## C12H14F3NO

isomer	relative enthalpy (kJ/mol)
CN(/C=C/OC(F)(F)F)CCc1ccccc1	0
CN(/C=C\OC(F)(F)F)CCc1ccccc1	3